# Isomers, calculated (isolated molecules, 298.15 K)

## C11H13N3S (±3 kJ/mol)

isomer: enthalpy above the lowest of these (kJ/mol)
C#C[C@@]1(N(C)c2ccnnc2)CCSC1: 347.0
CN(c1cncc(C#N)c1)[C@@H]1CCCS1: 88.5
CC(C)/C(=C/c1ncn[nH]1)c1cccs1: 73.3
NCc1ccc(SCc2cc[nH]c2)nc1: 61.9
CCc1ccc(CSc2nc[nH]n2)cc1: 42.5
Nc1ccccc1CCCc1cnsn1: 0.7
CC(C)NC(=S)Nc1ccc(C#N)cc1: 0.0

## C13H8N2O2 (±3 kJ/mol)

N#Cc1cccc(-c2ccc([N+](=O)[O-])cc2)c1: 195.6
O=[N+]([O-])c1cc2ccc3ccccc3c2cn1: 147.8
O=Cc1cc2c(ccc3cc(O)ccc32)nn1: 0.0

## C14H17NOS2 (±3 kJ/mol)

CC(C)CSc1c(NO)c(S)cc2ccccc12: 97.7
C=CCS[C@@H]1CC[C@@H](NC(=O)c2ccccc2)S1: 0.0

## C3H8BNO3 (±1.5 kJ/mol)

OB(O)[C@@H]1COCN1: 52.4
N[C@@H](C=O)CB(O)O: 0.0

## C10H10N2 (±0.9 kJ/mol)

C=C/N=C\C=C/c1ccncc1: 30.1
C=C/N=C\C=C\c1ccncc1: 18.1
C=C/N=C/C=C\c1ccncc1: 12.6
C=C/N=C/C=C/c1ccncc1: 0.0

## C11H18OS (±1 kJ/mol)

CO[C@@]12CCC[C@H]1S[C@@H]1CC[C@H]1C2: 36.1
CO[C@@]12CCC[C@@H]1S[C@H]1CC[C@@H]1C2: 26.0
CO[C@@]12CCC[C@@H]1S[C@@H]1CC[C@H]1C2: 22.9
CO[C@@]12CCC[C@@H]1S[C@@H]1CC[C@@H]1C2: 0.0

## C5H3NO4 (±1.9 kJ/mol)

C#CCC(=O)C(=O)[N+](=O)[O-]: 449.2
O=Cc1cocc1[N+](=O)[O-]: 314.2
N#CC(=O)CC(=O)C(=O)O: 0.0

## C19H32N2O2S (±1.4 kJ/mol)

CCc1cc(C(C)(C)CC[C@@]2(NC(C)=O)CCCC[C@H]2CO)sn1: 11.4
CCc1cc(C(C)(C)CC[C@@]2(NC(C)=O)CCCC[C@@H]2CO)sn1: 0.0